## Enthalpies of isomers, computed (isolated molecules, 298.15 K)

### C12H14OS (±0.01 eV)

isomer: ΔH relative to the lowest isomer listed (eV)
C=CC[C@H](C=C)S/C=C\c1ccco1: 0.000
C=CC[C@H](C=C)S/C=C/c1ccco1: 0.007

### C10H17NO (±0.02 eV)

C1CC[C@H]2[C@H](C1)C[C@H]1NCO[C@@H]21: 0.000
C#CCCC(=O)NCC(C)(C)C: 0.907
C=C[C@H](CN)C[C@H](C=C)C(C)=O: 1.225
CC(=O)CCN(C)/C=C/C1CC1: 1.711

### C16H20F2N2O3 (±0.014 eV)

COc1ccc(C(=O)NC(F)(F)[C@]23COCC[C@H]2CCN3)cc1: 0.000
COc1ccc(C(=O)NC(F)(F)[C@]23COCC[C@@H]2CCN3)cc1: 0.306

### C13H15NO3 (±0.012 eV)

C=C[C@H](C[C@@H](C=C)[N+](=O)[O-])Oc1ccccc1: 0.000
C=C[C@@H](C[C@@H](C=C)Oc1ccccc1)[N+](=O)[O-]: 0.057

### C9H7F3S (±0.02 eV)

FC(F)(F)c1ccc(/C=C/S)cc1: 0.000
FC(F)(F)CC=C=Cc1cccs1: 1.166

### C10H19FNPS (±0.01 eV)

CP(C)[C@H]1[C@H]2CNCC[C@@H]2CS[C@H]1F: 0.000
CP(C)[C@H]1[C@H]2CNCC[C@H]2CS[C@@H]1F: 0.069
CP(C)[C@H]1[C@H]2CNCC[C@@H]2CS[C@@H]1F: 0.140
CP(C)[C@H]1[C@H]2CNCC[C@H]2CS[C@H]1F: 0.158

### C9H15N3O7S4 (±0.014 eV)

C=C[C@]([N+](=O)[O-])([C@]1(C(N)=O)[C@@H](S)[C@H]1SC)S(=O)(=O)CS(N)(=O)=O: 0.000
C=C[C@]([N+](=O)[O-])([C@]1(C(N)=O)[C@@H](SC)[C@H]1S)S(=O)(=O)CS(N)(=O)=O: 0.214
C=C[C@]([N+](=O)[O-])([C@]1(C(N)=O)[C@@H](S)[C@@H]1SC)S(=O)(=O)CS(N)(=O)=O: 0.217
C=C[C@]([N+](=O)[O-])([C@]1(C(N)=O)[C@H](S)[C@H]1SC)S(=O)(=O)CS(N)(=O)=O: 0.236

### C9H13O3P (±0.01 eV)

C=C/C=C(/C(=O)OC)C(=O)P(C)C: 0.000
C=C/C=C(\C(=O)OC)C(=O)P(C)C: 0.014